# Isomers, computed (isolated molecules, 298.15 K)

## C9H15BN4O2 (±0.03 eV)

| isomer | relative enthalpy (eV) |
| --- | --- |
| CN(C)[C@@H]1CCCc2c(B(O)O)nnnc21 | 1.094 |
| OB(O)/C(=C\c1c[nH]cn1)N1CCCNC1 | 0.000 |

## C9H13N (±0.009 eV)

| isomer | relative enthalpy (eV) |
| --- | --- |
| N#CC/C=C\CC1CCC1 | 0.074 |
| N#CC/C=C/CC1CCC1 | 0.000 |

## C4H6N2O4 (±0.02 eV)

| isomer | relative enthalpy (eV) |
| --- | --- |
| O=N[C@@H](C[N+](=O)[O-])[C@@H]1CO1 | 5.787 |
| O=[N+]([O-])C/C=C/C[N+](=O)[O-] | 5.384 |
| O=C(CCO)/N=C\[N+](=O)[O-] | 2.912 |
| CC(=O)O/C=N\C[N+](=O)[O-] | 2.387 |
| O=C(O)C/N=C/C[N+](=O)[O-] | 2.322 |
| C/N=C(\C[N+](=O)[O-])C(=O)O | 2.257 |
| O=C(O)C/C=N/C[N+](=O)[O-] | 2.228 |
| O=CCNC(=O)C[N+](=O)[O-] | 2.199 |
| O=CCC(=O)NC[N+](=O)[O-] | 1.984 |
| NC(=O)CC(=O)C[N+](=O)[O-] | 1.748 |
| NC(=O)[C@@H](CC(=O)O)N=O | 0.524 |
| N/C=N\OC(=O)CC(=O)O | 0.000 |

## C5H9NO2 (±0.008 eV)

| isomer | relative enthalpy (eV) |
| --- | --- |
| COC/C=C\C(N)=O | 0.051 |
| COC/C=C/C(N)=O | 0.000 |

## C17H26NO3PS2 (±0.015 eV)

| isomer | relative enthalpy (eV) |
| --- | --- |
| CP(C)[C@@H]1CSC[C@@H]2CCC[C@@](Oc3ccccc3)(S(N)(=O)=O)[C@@H]21 | 0.289 |
| CP(C)[C@@H]1CSC[C@@H]2CCC[C@](Oc3ccccc3)(S(N)(=O)=O)[C@@H]21 | 0.267 |
| CP(C)[C@@H]1CSC[C@@H]2CCC[C@](Oc3ccccc3)(S(N)(=O)=O)[C@H]21 | 0.091 |
| CP(C)[C@@H]1CSC[C@@H]2CCC[C@@](Oc3ccccc3)(S(N)(=O)=O)[C@H]21 | 0.000 |

## C12H11FO3 (±0.011 eV)

| isomer | relative enthalpy (eV) |
| --- | --- |
| CC(=O)C(=O)/C=C\[C@@H](O)c1ccc(F)cc1 | 0.044 |
| CC(=O)C(=O)/C=C/[C@@H](O)c1ccc(F)cc1 | 0.000 |

## C7H12F2N2P2S (±0.01 eV)

| isomer | relative enthalpy (eV) |
| --- | --- |
| CP(C)[C@@H](C(F)F)[P@](C)c1ncsn1 | 0.005 |
| CP(C)[C@@H](C(F)F)[P@@](C)c1ncsn1 | 0.000 |

## C7H15NO2 (±0.009 eV)

| isomer | relative enthalpy (eV) |
| --- | --- |
| CO[C@@H]1CCC[C@H](CO)N1 | 0.018 |
| CO[C@@H]1CCC[C@@H](CO)N1 | 0.000 |